One bond to hydrogen stretched or pressed, computed positions (Å) and forces (kJ/mol/Å, ±0.9). Atoms in the order of the SMILES, hydrogens last

molecule,bond,relaxed length (Å),length (Å),"force on H, away from its neighbour (kJ/mol/Å)",energy above the relaxed shape (kJ/mol)
N#Cc1ccc(C/N=C/O)cc1,C7–H15,1.092,1.005,352.6,14.2

# N#Cc1ccc(C/N=C/O)cc1

{"atoms": ["N", "C", "C", "C", "C", "C", "C", "N", "C", "O", "C", "C", "H", "H", "H", "H", "H", "H", "H", "H"],
 "positions": [[0.964, -3.82, -3.439], [0.717, -3.047, -2.612], [0.41, -2.092, -1.588], [0.816, -2.323, -0.273], [0.519, -1.39, 0.709], [-0.183, -0.225, 0.4], [-0.525, 0.748, 1.502], [-0.764, 2.086, 0.997], [-0.057, 3.009, 1.485], [-0.182, 4.29, 1.107], [-0.582, -0.001, -0.916], [-0.289, -0.927, -1.908], [1.363, -3.223, -0.032], [0.841, -1.568, 1.726], [-1.367, 0.432, 1.95], [0.27, 0.725, 2.257], [0.713, 2.888, 2.245], [-0.879, 4.316, 0.44], [-1.117, 0.905, -1.157], [-0.596, -0.753, -2.929]],
 "forces": [[0.6, -1.5, -1.6], [-0.6, 1.0, 2.0], [-0.4, 2.4, 0.0], [-0.4, -2.0, -0.7], [-2.3, 1.8, -2.4], [7.0, -0.4, -6.1], [281.6, 100.5, -142.8], [5.8, 8.3, -1.6], [-1.7, -1.4, -1.7], [-0.4, 0.5, 0.4], [0.6, -0.4, 1.0], [0.6, -1.0, 0.5], [0.3, -0.1, 0.2], [1.2, -0.6, 1.6], [-296.4, -109.2, 156.7], [4.5, 2.2, -4.0], [-0.4, 0.5, -1.4], [0.3, -0.2, 0.7], [0.5, -0.5, -0.2], [-0.5, 0.0, -0.5]]}